# Deprotonation enthalpies, calculated (gas phase, 298.15 K, ±0.5 kcal/mol)

## C#CC1CCC(O)C1

ion formed: atom; deprotonation enthalpy (kcal/mol)
C#CC1CCC([O-])C1: O; 369.5
[C-]#CC1CCC(O)C1: C; 370.6

## CNC(=O)NCC1CC1

CNC(=O)[N-]CC1CC1: N; 359.9
C[N-]C(=O)NCC1CC1: N; 361.4